Calculated geometry and vibrations (isolated molecules, Å, at the energy minimum)

C=CCS(=O)(=O)NCC, C5H11NO2S

20
C=CCS(=O)(=O)NCC
H -0.211 -0.145 2.636
H 0.935 -0.898 -0.733
H -1.670 0.582 0.836
C -1.163 -1.463 1.293
H 2.941 0.637 -0.456
C 0.861 1.199 -0.596
O -1.773 0.657 -1.909
H 0.246 1.948 -1.089
H 0.699 1.284 0.483
H 0.070 -1.948 2.930
H 2.662 2.373 -0.551
O -1.256 -1.775 -1.703
C -1.812 -0.423 0.442
H -2.880 -0.601 0.311
H -1.334 -2.493 1.008
C 2.326 1.407 -0.922
N 0.427 -0.104 -1.098
C -0.389 -1.170 2.337
S -1.163 -0.434 -1.222
H 2.485 1.368 -1.997

Harmonic vibrations (cm^-1): 43, 65, 85, 119, 170, 201, 260, 286, 354, 372, 403, 458, 507, 526, 584, 661, 781, 818, 869, 901, 950, 959, 970, 1027, 1096, 1100, 1146, 1169, 1189, 1225, 1271, 1306, 1322, 1383, 1399, 1423, 1444, 1461, 1470, 1503, 1508, 1526, 1691, 3009, 3046, 3063, 3110, 3125, 3128, 3141, 3144, 3181, 3240, 3566
Zero-point energy: 435.2 kJ/mol
Entropy at 298.15 K (vibrations below 60 cm^-1 counted as 60): 425.1 J/(mol K)
Rotational constants (GHz): 1.573, 1.227, 0.838

CC(C)(C)CCC[SiH3], C7H18Si

26
CC(C)(C)CCC[SiH3]
H 0.269 3.044 3.006
H 1.401 2.460 -0.414
H -0.253 -3.268 -1.658
H 1.555 -0.557 0.028
H -1.247 -2.938 0.591
C -0.329 -1.378 -0.592
C 0.618 -0.185 -0.401
Si 0.570 3.515 1.637
C 0.378 -2.394 -1.487
H 0.617 -1.956 -2.457
H -2.253 -1.808 -1.480
H 1.600 4.571 1.720
C 1.149 2.085 0.582
H -0.662 4.101 1.068
C -0.649 -2.039 0.747
H -0.810 1.368 0.048
H 0.872 0.212 -1.390
H 0.265 -2.330 1.267
H -1.421 -0.435 -2.214
H 2.079 1.691 1.003
H -2.200 -0.263 -0.638
C -1.626 -0.941 -1.269
H -1.215 -1.375 1.401
H -0.132 0.594 1.465
H 1.309 -2.733 -1.030
C 0.114 0.962 0.466

Harmonic vibrations (cm^-1): 40, 72, 97, 118, 152, 222, 233, 262, 279, 287, 335, 350, 411, 431, 480, 518, 624, 732, 736, 790, 818, 938, 949, 950, 953, 959, 966, 969, 974, 1022, 1052, 1061, 1083, 1131, 1193, 1250, 1265, 1294, 1320, 1336, 1356, 1398, 1401, 1402, 1429, 1456, 1480, 1487, 1493, 1493, 1505, 1514, 1514, 1525, 2241, 2241, 2246, 3001, 3019, 3022, 3024, 3028, 3032, 3038, 3060, 3081, 3096, 3097, 3100, 3103, 3107, 3111
Zero-point energy: 608.6 kJ/mol
Entropy at 298.15 K (vibrations below 60 cm^-1 counted as 60): 440.2 J/(mol K)
Rotational constants (GHz): 3.706, 0.600, 0.591

NNc1cccc(Nc2ccccc2C(F)F)c1, C13H13F2N3

31
NNc1cccc(Nc2ccccc2C(F)F)c1
H 2.836 0.001 -2.625
C 1.796 -1.344 2.227
H -0.522 -3.688 2.981
C 1.016 -0.492 1.456
H 2.833 -1.093 2.402
N 2.238 0.357 -3.359
C -1.415 2.268 -0.412
H 0.833 -0.124 -1.255
C -0.734 1.055 -0.388
C -1.024 3.252 -1.316
N 1.820 1.655 -3.005
C 0.726 1.827 -2.155
H 0.345 3.824 -2.867
H -2.072 0.201 0.886
C 0.039 3.048 -2.178
C -0.082 -2.795 2.564
H 1.865 -3.150 3.391
C 1.255 -2.494 2.788
H -2.509 -2.306 0.413
C -0.328 -0.790 1.223
H -2.237 2.440 0.270
N -1.171 0.036 0.468
H 1.441 0.414 1.049
H 1.438 -0.264 -3.437
F -3.135 -1.360 2.041
C 0.329 0.830 -1.268
F -2.647 -3.490 2.003
C -0.869 -1.958 1.781
H 1.783 2.240 -3.821
C -2.294 -2.293 1.481
H -1.555 4.193 -1.339

Harmonic vibrations (cm^-1): 28, 32, 63, 80, 108, 133, 143, 182, 215, 236, 262, 297, 334, 365, 381, 424, 450, 455, 479, 502, 537, 545, 563, 588, 618, 650, 664, 686, 711, 735, 765, 774, 802, 860, 863, 868, 881, 899, 929, 973, 978, 1001, 1008, 1027, 1054, 1069, 1100, 1106, 1154, 1162, 1179, 1186, 1218, 1243, 1279, 1295, 1314, 1326, 1330, 1348, 1362, 1385, 1415, 1460, 1486, 1502, 1526, 1542, 1558, 1635, 1649, 1657, 1666, 1693, 3095, 3177, 3185, 3186, 3202, 3204, 3207, 3213, 3220, 3448, 3562, 3602, 3612
Zero-point energy: 645.4 kJ/mol
Entropy at 298.15 K (vibrations below 60 cm^-1 counted as 60): 525.4 J/(mol K)
Rotational constants (GHz): 0.691, 0.236, 0.200

c1cc(O[C@@H]2CCC[C@@H]3CCC[C@H]4CCS[C@]342)cnn1, C16H22N2OS

42
c1cc(O[C@@H]2CCC[C@@H]3CCC[C@H]4CCS[C@]342)cnn1
S 0.835 0.258 -2.356
H -0.248 3.928 -0.305
C -2.715 -0.630 0.016
N -4.777 -1.866 -0.125
H 3.988 -1.183 1.164
H 1.109 -3.166 -1.268
C 3.121 0.661 0.429
C 0.402 -1.528 -2.520
H -0.026 3.069 1.207
C -0.978 1.909 -0.342
H -3.334 -1.950 -1.572
H -0.605 0.276 1.067
H 2.081 -2.521 1.279
H -0.621 -1.600 -2.877
C 0.584 -2.219 -1.149
C 1.469 2.591 -0.243
H -2.542 0.591 1.802
C 0.031 2.963 0.120
H 3.578 0.442 -0.537
C -3.604 -1.515 -0.618
C 0.822 0.161 -0.529
C 1.416 -1.244 -0.337
H 1.286 1.158 1.268
C 1.839 -1.473 1.102
H -4.760 -0.153 2.625
H 3.126 -0.271 2.384
H 2.357 -1.195 -0.893
N -5.182 -1.367 1.051
O -1.558 -0.404 -0.625
H 1.035 -1.217 1.796
H 1.069 -1.946 -3.271
C 3.091 -0.588 1.341
H 3.730 1.438 0.893
C -3.126 -0.108 1.225
H 1.637 2.659 -1.320
H -1.078 1.946 -1.428
C -4.378 -0.525 1.684
C 1.700 1.171 0.248
H -1.962 2.125 0.077
H -0.381 -2.421 -0.693
H 2.165 3.279 0.240
C -0.595 0.464 -0.011

Harmonic vibrations (cm^-1): 30, 53, 61, 109, 133, 145, 171, 191, 204, 225, 231, 249, 280, 308, 343, 372, 396, 404, 439, 468, 479, 502, 528, 540, 547, 576, 586, 612, 670, 691, 711, 758, 774, 816, 834, 846, 850, 864, 874, 900, 920, 930, 935, 967, 975, 980, 992, 999, 1005, 1032, 1040, 1056, 1057, 1083, 1095, 1109, 1120, 1139, 1142, 1158, 1170, 1179, 1188, 1201, 1209, 1227, 1248, 1269, 1272, 1278, 1284, 1300, 1312, 1327, 1332, 1342, 1349, 1360, 1362, 1370, 1374, 1383, 1398, 1404, 1413, 1434, 1452, 1477, 1485, 1491, 1493, 1496, 1507, 1510, 1512, 1518, 1607, 1620, 2945, 3012, 3021, 3022, 3034, 3034, 3042, 3049, 3050, 3064, 3075, 3079, 3081, 3086, 3087, 3099, 3100, 3124, 3142, 3185, 3187, 3224
Zero-point energy: 953.4 kJ/mol
Entropy at 298.15 K (vibrations below 60 cm^-1 counted as 60): 542.1 J/(mol K)
Rotational constants (GHz): 0.544, 0.222, 0.207

c1cc(O[C@@H]2CCC[C@H]3CCC[C@@H]4CCS[C@@]342)cnn1, C16H22N2OS

42
c1cc(O[C@@H]2CCC[C@H]3CCC[C@@H]4CCS[C@@]342)cnn1
C -1.710 0.163 0.866
H -3.263 1.455 0.105
H -0.000 3.881 -1.507
N 2.879 -3.756 -1.050
C 1.894 -1.721 -0.221
C 0.930 0.212 2.035
H -2.435 -0.137 2.876
O 0.719 -1.100 -0.021
H 1.120 1.125 -2.028
C 0.470 2.995 -1.087
C 0.235 1.760 -1.990
H -0.108 -0.145 3.879
N 4.109 -3.289 -0.796
H -3.301 -1.323 -1.125
H -1.622 1.405 2.636
H 1.802 -0.399 2.272
C 0.740 0.239 0.515
H -1.026 -1.077 -1.713
C -0.588 0.917 0.142
H 5.240 -1.757 -0.087
H 0.012 2.074 -3.009
C 4.223 -2.078 -0.272
C -0.283 -0.304 2.814
H -3.757 0.198 -1.859
C -1.596 0.345 2.371
H 1.158 1.231 2.345
H 0.858 -3.442 -1.004
S -0.327 2.691 0.555
H -3.849 -0.055 0.770
H -1.742 -0.099 -2.983
H -1.733 1.815 -1.355
C 1.824 -3.010 -0.776
C 3.157 -1.234 0.046
C -1.619 -0.185 -1.903
H -0.372 -1.383 2.667
C -3.011 -0.276 -1.220
H -1.475 -0.893 0.684
H 1.526 3.206 -0.937
H 3.342 -0.266 0.484
H 1.570 0.774 0.051
C -3.047 0.387 0.178
C -0.943 1.057 -1.348

Harmonic vibrations (cm^-1): 30, 57, 60, 105, 118, 139, 154, 182, 198, 228, 236, 257, 273, 290, 358, 373, 389, 398, 450, 460, 478, 494, 527, 534, 540, 578, 598, 631, 666, 701, 728, 758, 775, 816, 821, 836, 847, 864, 880, 890, 903, 925, 931, 960, 970, 980, 987, 997, 1006, 1020, 1043, 1057, 1058, 1087, 1100, 1103, 1121, 1131, 1146, 1155, 1168, 1179, 1188, 1208, 1210, 1213, 1254, 1263, 1272, 1283, 1292, 1299, 1316, 1325, 1330, 1342, 1357, 1361, 1363, 1373, 1380, 1393, 1397, 1402, 1411, 1433, 1451, 1477, 1482, 1490, 1494, 1496, 1506, 1509, 1517, 1519, 1607, 1619, 2990, 3001, 3026, 3032, 3037, 3044, 3050, 3054, 3059, 3064, 3074, 3076, 3077, 3084, 3090, 3100, 3104, 3115, 3130, 3187, 3189, 3224
Zero-point energy: 953.3 kJ/mol
Entropy at 298.15 K (vibrations below 60 cm^-1 counted as 60): 545.2 J/(mol K)
Rotational constants (GHz): 0.517, 0.223, 0.221